# Interaction energies (calculated, gas phase, molecules kept rigid in the shapes that they have in contact, zero with the same shapes far apart, ±0.004 eV)

## methanethiol, CS and dimethyl sulfoxide, CS(C)=O, S···S

| distance (Å) | interaction energy (eV) |
| --- | --- |
| 3.70 | -0.131 |
| 3.90 | -0.221 |
| 4.10 | -0.242 |
| 4.30 | -0.230 |
| 4.50 | -0.204 |
| 4.80 | -0.160 |
| 5.10 | -0.121 |
| 5.60 | -0.075 |
| 6.10 | -0.048 |
| 7.10 | -0.022 |
| 8.10 | -0.011 |
| 10.10 | -0.004 |

## [O-][N+]#CCCl and fluoroform, FC(F)F, N···C

| distance (Å) | interaction energy (eV) |
| --- | --- |
| 2.81 | -0.069 |
| 3.01 | -0.168 |
| 3.21 | -0.189 |
| 3.41 | -0.178 |
| 3.61 | -0.156 |
| 3.91 | -0.121 |
| 4.21 | -0.093 |
| 4.71 | -0.061 |
| 5.21 | -0.041 |
| 6.21 | -0.022 |
| 7.21 | -0.013 |
| 9.21 | -0.006 |

## aniline, Nc1ccccc1 and bromine, BrBr, N···Br

| distance (Å) | interaction energy (eV) |
| --- | --- |
| 2.17 | -0.085 |
| 2.37 | -0.301 |
| 2.57 | -0.348 |
| 2.77 | -0.324 |
| 2.97 | -0.275 |
| 3.27 | -0.200 |
| 3.57 | -0.140 |
| 4.07 | -0.077 |
| 4.57 | -0.044 |
| 5.57 | -0.015 |
| 6.57 | -0.005 |
| 8.57 | -0.001 |

## hydrosulfide, [SH-] and hydrogen cyanide, C#N, S···H

| distance (Å) | interaction energy (eV) |
| --- | --- |
| 1.79 | -0.700 |
| 1.99 | -0.897 |
| 2.19 | -0.944 |
| 2.39 | -0.916 |
| 2.59 | -0.856 |
| 2.89 | -0.747 |
| 3.19 | -0.641 |
| 3.69 | -0.495 |
| 4.19 | -0.387 |
| 5.19 | -0.250 |
| 6.19 | -0.171 |
| 8.19 | -0.100 |

## O=CC1C=C1 and phenol, Oc1ccccc1, O···H

| distance (Å) | interaction energy (eV) |
| --- | --- |
| 1.45 | -0.122 |
| 1.65 | -0.330 |
| 1.85 | -0.374 |
| 2.05 | -0.351 |
| 2.25 | -0.305 |
| 2.55 | -0.233 |
| 2.85 | -0.175 |
| 3.35 | -0.109 |
| 3.85 | -0.071 |
| 4.85 | -0.034 |
| 5.85 | -0.019 |
| 7.85 | -0.008 |

## COC(=O)CS and c1cnc[nH]1, C···N

| distance (Å) | interaction energy (eV) |
| --- | --- |
| 2.55 | -0.131 |
| 2.75 | -0.249 |
| 2.95 | -0.275 |
| 3.15 | -0.260 |
| 3.35 | -0.230 |
| 3.65 | -0.179 |
| 3.95 | -0.137 |
| 4.45 | -0.087 |
| 4.95 | -0.057 |
| 5.95 | -0.026 |
| 6.95 | -0.015 |
| 8.95 | -0.006 |